Reaction energies (computed, isolated molecules, 298.15 K, ±3 kJ/mol)

{"reaction": "C(=Cc1cccs1)c1ccccc1 + methane (C) → styrene (C=Cc1ccccc1) + 2-methylthiophene (Cc1cccs1)", "type": "exchange of groups with methane", "delta_h_kj_per_mol": 37}
{"reaction": "C(=Cc1cccs1)c1ccccc1 + water (O) → OC(Cc1ccccc1)c1cccs1", "type": "addition of water to the C=C bond", "delta_h_kj_per_mol": -20}
{"reaction": "C(=Cc1cccs1)c1ccccc1 + nitric acid (O[N+](=O)[O-]) → O=[N+]([O-])c1ccc(C=Cc2ccccc2)s1 + water (O)", "type": "nitration of the aromatic ring with nitric acid", "delta_h_kj_per_mol": -113}
{"reaction": "C(=Cc1cccs1)c1ccccc1 + bromine (BrBr) → BrC(c1ccccc1)C(Br)c1cccs1", "type": "addition of bromine to the C=C bond", "delta_h_kj_per_mol": -87}
{"reaction": "O=C(O)C1CCN(Br)C1 + chlorine (ClCl) → O=C(O)C1(Cl)CCN(Br)C1 + hydrogen chloride (Cl)", "type": "chlorination of a saturated carbon", "delta_h_kj_per_mol": -108}
{"reaction": "O=C(O)C1CCN(Br)C1 + methanol (CO) → COC(=O)C1CCN(Br)C1 + water (O)", "type": "esterification with methanol", "delta_h_kj_per_mol": -21}
{"reaction": "O=C(O)C1CCN(Br)C1 + chlorine (ClCl) → O=C(O)C1CCN(Br)C1Cl + hydrogen chloride (Cl)", "type": "chlorination of a saturated carbon", "delta_h_kj_per_mol": -133}
{"reaction": "O=C(O)C1CCN(Br)C1 + methylamine (CN) → CNC(=O)C1CCN(Br)C1 + water (O)", "type": "condensation of the acid with methylamine", "delta_h_kj_per_mol": -34}
{"reaction": "NCC(N)C(=O)NCF + methane (C) → CC(N)C(=O)NCF + methylamine (CN)", "type": "exchange of groups with methane", "delta_h_kj_per_mol": 27}
{"reaction": "NCC(N)C(=O)NCF + chlorine (ClCl) → NCC(N)(Cl)C(=O)NCF + hydrogen chloride (Cl)", "type": "chlorination of a saturated carbon", "delta_h_kj_per_mol": -143}
{"reaction": "NCC(N)C(=O)NCF + methane (C) → CC(=O)NCF + NCCN", "type": "exchange of groups with methane", "delta_h_kj_per_mol": 36}
{"reaction": "NCC(N)C(=O)NCF + chlorine (ClCl) → NC(Cl)C(N)C(=O)NCF + hydrogen chloride (Cl)", "type": "chlorination of a saturated carbon", "delta_h_kj_per_mol": -148}
{"reaction": "CC(C)CC=CC(=O)CC(F)(F)F + hydroxylamine (NO) → CC(C)CC=CC(CC(F)(F)F)=NO + water (O)", "type": "oxime formation", "delta_h_kj_per_mol": -53}
{"reaction": "CC(C)CC=CC(=O)CC(F)(F)F + hydrogen bromide (Br) → CC(C)CC(Br)CC(=O)CC(F)(F)F", "type": "addition of hydrogen bromide to the C=C bond", "delta_h_kj_per_mol": -64}
{"reaction": "CC(C)CC=CC(=O)CC(F)(F)F + hydrogen cyanide (C#N) → CC(C)CC=CC(O)(C#N)CC(F)(F)F", "type": "addition of hydrogen cyanide to the carbonyl group", "delta_h_kj_per_mol": -32}
{"reaction": "CC(C)CC=CC(=O)CC(F)(F)F + hydrogen bromide (Br) → CC(C)CCC(Br)C(=O)CC(F)(F)F", "type": "addition of hydrogen bromide to the C=C bond", "delta_h_kj_per_mol": -54}